Deprotonation enthalpies (calculated, isolated molecules, 298.15 K, ±0.02 eV):

Cc1ccc2cccc(CO)c2c1

ion formed: atom; deprotonation enthalpy (eV)
Cc1ccc2cccc(C[O-])c2c1: O; 15.958

Cc1ccc2cccc(N)c2c1

Cc1ccc2cccc([NH-])c2c1: N; 15.622

Cc1ccc2cccc(O)c2c1

Cc1ccc2cccc([O-])c2c1: O; 14.887

Cc1cccc2ccc(C(N)=O)cc12

Cc1cccc2ccc(C([NH-])=O)cc12: N; 15.244